Enthalpies of isomers (computed, gas phase, 298.15 K)

C12H19N3 (±1 kJ/mol)

{"isomer": "c1cc(C[C@H]2C[C@@H]3CCNC[C@@H]3C2)[nH]n1", "enthalpy_above_the_lowest_of_these_kj_per_mol": 0.0}
{"isomer": "c1cc(C[C@@H]2C[C@@H]3CCNC[C@@H]3C2)[nH]n1", "enthalpy_above_the_lowest_of_these_kj_per_mol": 2.2}
{"isomer": "c1cc(C[C@H]2C[C@H]3CCNC[C@@H]3C2)[nH]n1", "enthalpy_above_the_lowest_of_these_kj_per_mol": 2.3}
{"isomer": "c1cc(C[C@H]2C[C@@H]3CCNC[C@H]3C2)[nH]n1", "enthalpy_above_the_lowest_of_these_kj_per_mol": 4.1}

C12H21N3O2 (±3 kJ/mol)

{"isomer": "NN[C@H]1CCCO[C@H](NCc2ccoc2)CC1", "enthalpy_above_the_lowest_of_these_kj_per_mol": 0.0}
{"isomer": "CO[C@]1(CCCc2conn2)CCCNCC1", "enthalpy_above_the_lowest_of_these_kj_per_mol": 6.9}